# Reaction energies (computed, isolated molecules, 298.15 K, machine-learned potential, ±3 kJ/mol)

| reaction | type | heat of reaction (kJ/mol) | Gibbs energy of reaction (kJ/mol) | log10 K |
| --- | --- | --- | --- | --- |
| COC(=O)n1cc(C)nn1 + water (O) ⇌ Cc1cn(C(=O)O)nn1 + methanol (CO) | reverse of the esterification with methanol | 11 | 8 | -1.4 |
| CNC(=O)n1cc(C)nn1 + water (O) ⇌ Cc1cn(C(=O)O)nn1 + methylamine (CN) | reverse of the condensation of the acid with methylamine | 49 | 48 | -8.3 |
| O=C(O)n1cc(CCl)nn1 + hydrogen chloride (Cl) ⇌ Cc1cn(C(=O)O)nn1 + chlorine (ClCl) | reverse of the chlorination of a saturated carbon | 103 | 100 | -17.5 |
| Cc1nnn(C(=O)O)c1Cl + hydrogen chloride (Cl) ⇌ Cc1cn(C(=O)O)nn1 + chlorine (ClCl) | reverse of the chlorination of the aromatic ring | 91 | 90 | -15.8 |
| ClCc1cn[nH]n1 + hydrogen chloride (Cl) ⇌ Cc1cn[nH]n1 + chlorine (ClCl) | reverse of the chlorination of a saturated carbon | 108 | 104 | -18.3 |
| Cc1n[nH]nc1[N+](=O)[O-] + water (O) ⇌ Cc1cn[nH]n1 + nitric acid (O[N+](=O)[O-]) | reverse of the nitration of the aromatic ring with nitric acid | 103 | 96 | -16.8 |
| Cc1n[nH]nc1Cl + hydrogen chloride (Cl) ⇌ Cc1cn[nH]n1 + chlorine (ClCl) | reverse of the chlorination of the aromatic ring | 113 | 111 | -19.4 |
| N#Cc1ncc(CCl)o1 + hydrogen chloride (Cl) ⇌ Cc1cnc(C#N)o1 + chlorine (ClCl) | reverse of the chlorination of a saturated carbon | 98 | 97 | -16.9 |
| Cc1cnc(C(N)=O)o1 ⇌ Cc1cnc(C#N)o1 + water (O) | reverse of the addition of water to the C≡N bond | 102 | 56 | -9.8 |
| Cc1oc(C#N)nc1[N+](=O)[O-] + water (O) ⇌ Cc1cnc(C#N)o1 + nitric acid (O[N+](=O)[O-]) | reverse of the nitration of the aromatic ring with nitric acid | 95 | 92 | -16.1 |
| hydrogen cyanide (C#N) + Cc1cnc(C)o1 ⇌ Cc1cnc(C#N)o1 + methane (C) | reverse of the exchange of groups with methane | 4 | 7 | -1.2 |
| Cc1cnc(C(C)CCl)o1 + hydrogen chloride (Cl) ⇌ Cc1cnc(C(C)C)o1 + chlorine (ClCl) | reverse of the chlorination of a saturated carbon | 119 | 117 | -20.5 |
| propane (CCC) + Cc1cnc(C)o1 ⇌ Cc1cnc(C(C)C)o1 + methane (C) | reverse of the exchange of groups with methane | -15 | -7 | 1.2 |
| CC(C)c1ncc(CCl)o1 + hydrogen chloride (Cl) ⇌ Cc1cnc(C(C)C)o1 + chlorine (ClCl) | reverse of the chlorination of a saturated carbon | 108 | 105 | -18.4 |
| Cc1oc(C(C)C)nc1[N+](=O)[O-] + water (O) ⇌ Cc1cnc(C(C)C)o1 + nitric acid (O[N+](=O)[O-]) | reverse of the nitration of the aromatic ring with nitric acid | 112 | 108 | -18.9 |
| NC(=O)c1ncc(CCl)o1 + hydrogen chloride (Cl) ⇌ Cc1cnc(C(N)=O)o1 + chlorine (ClCl) | reverse of the chlorination of a saturated carbon | 95 | 93 | -16.3 |
| Cc1cnc(C(=O)O)o1 + ammonia (N) ⇌ Cc1cnc(C(N)=O)o1 + water (O) | reverse of the hydrolysis of the C(=O)-N bond | -20 | -22 | 3.9 |
| Cc1cnc(C)o1 + formamide (NC=O) ⇌ Cc1cnc(C(N)=O)o1 + methane (C) | reverse of the exchange of groups with methane | -22 | -12 | 2.1 |
| Cc1sc(F)nc1[N+](=O)[O-] + water (O) ⇌ Cc1cnc(F)s1 + nitric acid (O[N+](=O)[O-]) | reverse of the nitration of the aromatic ring with nitric acid | 106 | 99 | -17.4 |
| Fc1ncc(CCl)s1 + hydrogen chloride (Cl) ⇌ Cc1cnc(F)s1 + chlorine (ClCl) | reverse of the chlorination of a saturated carbon | 107 | 106 | -18.5 |
| methylamine (CN) + Cc1cncnc1C ⇌ Cc1cncnc1CN + methane (C) | reverse of the exchange of groups with methane | -16 | -9 | 1.5 |
| Cc1cncnc1C(N)Cl + hydrogen chloride (Cl) ⇌ Cc1cncnc1CN + chlorine (ClCl) | reverse of the chlorination of a saturated carbon | 145 | 139 | -24.4 |
| NCc1ncncc1CCl + hydrogen chloride (Cl) ⇌ Cc1cncnc1CN + chlorine (ClCl) | reverse of the chlorination of a saturated carbon | 110 | 106 | -18.6 |
| Cc1cnc(Cl)nc1CN + hydrogen chloride (Cl) ⇌ Cc1cncnc1CN + chlorine (ClCl) | reverse of the chlorination of the aromatic ring | 126 | 124 | -21.7 |
| ClCc1cncnn1 + hydrogen chloride (Cl) ⇌ Cc1cncnn1 + chlorine (ClCl) | reverse of the chlorination of a saturated carbon | 105 | 101 | -17.7 |
| Cc1cnc([N+](=O)[O-])nn1 + water (O) ⇌ Cc1cncnn1 + nitric acid (O[N+](=O)[O-]) | reverse of the nitration of the aromatic ring with nitric acid | 90 | 86 | -15.0 |
| Cc1cnc(Cl)nn1 + hydrogen chloride (Cl) ⇌ Cc1cncnn1 + chlorine (ClCl) | reverse of the chlorination of the aromatic ring | 118 | 116 | -20.4 |
| Cc1nncnc1[N+](=O)[O-] + water (O) ⇌ Cc1cncnn1 + nitric acid (O[N+](=O)[O-]) | reverse of the nitration of the aromatic ring with nitric acid | 100 | 93 | -16.2 |